Relaxed molecules: computed positions (Å); atoms in the order of the SMILES, hydrogens last

O1: at (-0.907, -1.329, 2.162)
C2: at (-0.416, -1.217, 1.067)
N3: at (0.758, -1.653, 0.511)
C4: at (0.606, -0.853, -0.706)
C5: at (1.590, 0.285, -0.802)
F6: at (1.580, 1.011, 0.345)
F7: at (2.845, -0.224, -0.937)
C8: at (-0.809, -0.460, -0.201)
B9: at (-1.236, 1.040, 0.065)
O10: at (-1.077, 1.957, -0.926)
O11: at (-1.794, 1.392, 1.247)
H12: at (1.596, -1.984, 0.961)
H13: at (0.645, -1.433, -1.628)
H14: at (1.391, 0.955, -1.635)
H15: at (-1.597, -0.980, -0.745)
H16: at (-1.374, 2.829, -0.655)
H17: at (-1.800, 0.663, 1.880)

Bonds of each atom but hydrogen, with their lengths:
O1: C2 1.205
C2: O1 1.205, N3 1.370, C8 1.528
N3: C2 1.370, C4 1.464, H12 1.007
C4: N3 1.464, C5 1.507, C8 1.553, H13 1.090
C5: C4 1.507, F6 1.357, F7 1.361, H14 1.087
F6: C5 1.357
F7: C5 1.361
C8: C2 1.528, C4 1.553, B9 1.582, H15 1.090
B9: C8 1.582, O10 1.360, O11 1.354
O10: B9 1.360, H16 0.960
O11: B9 1.354, H17 0.965

Double bond: O1=C2

SMILES: O=C1N[C@H](C(F)F)[C@@H]1B(O)O


C1: at (-2.334, 0.849, -0.330)
C2: at (-1.287, 1.378, -0.957)
C3: at (0.101, 0.865, -0.844)
Br4: at (0.736, 0.369, -2.646)
O5: at (0.152, -0.252, -0.009)
C6: at (1.360, -0.505, 0.582)
C7: at (1.291, -1.774, 1.369)
O8: at (2.313, 0.210, 0.458)
H9: at (-3.318, 1.278, -0.449)
H10: at (-2.231, -0.017, 0.305)
H11: at (-1.396, 2.240, -1.602)
H12: at (0.819, 1.616, -0.527)
H13: at (2.218, -1.912, 1.913)
H14: at (1.131, -2.606, 0.685)
H15: at (0.447, -1.740, 2.054)

Bonds of each atom but hydrogen, with their lengths:
C1: C2 1.330, H9 1.080, H10 1.079
C2: C1 1.330, C3 1.484, H11 1.082
C3: C2 1.484, Br4 1.974, O5 1.396, H12 1.086
Br4: C3 1.974
O5: C3 1.396, C6 1.368
C6: O5 1.368, C7 1.495, O8 1.198
C7: C6 1.495, H13 1.084, H14 1.089, H15 1.088
O8: C6 1.198

Double bonds: C1=C2, C6=O8

SMILES: C=C[C@H](Br)OC(C)=O